# Computed tautomeric equilibria (gas phase, 298.15 K, ±0.03 eV)

tautomer A: tautomer B | ΔH (A to B) (eV) | ΔG (A to B) (eV)
CC(=O)Nc1cnccc1OC(C)=O: C=C(O)Nc1cnccc1OC(=C)O | 2.082 | 2.149
CC(=O)Nc1cnccc1OC(C)=O: C=C(O)Oc1ccncc1N=C(C)O | 1.433 | 1.511
CC(=O)Nc1cnccc1OC(C)=O: C=C(O)Oc1ccncc1NC(C)=O | 1.030 | 1.055
CC(=O)Nc1cnccc1OC(C)=O: C=C(O)Nc1cnccc1OC(C)=O | 1.002 | 1.054
CC(=O)Oc1nc([N+](=O)[O-])co1: C=C(O)Oc1nc([N+](=O)[O-])co1 | 0.924 | 0.969
NNc1nnc(Br)o1: NN=c1[nH]nc(Br)o1 | 0.302 | 0.301